Enthalpies of isomers, computed (isolated molecules, 298.15 K):

C9H16O2 (±0.5 kcal/mol):

isomer: ΔH relative to the lowest isomer listed (kcal/mol)
CO[C@](O)(CC1CC1)C1CC1: 62.2
C=CC[C@](O)(CC1CC1)OC: 55.7
C=CC[C@H](O)[C@@H](O)C1CCC1: 50.3
COC/C=C/C(=O)CC(C)C: 41.1
OC[C@H]1CCC[C@@H](C2CC2)O1: 40.4
C=CC[C@H](O)CC(=O)CCC: 29.3
C=C[C@H](CC(C)(C)C)C(=O)O: 12.4
C[C@H]1C[C@@H](C(C)(C)C)C(=O)O1: 0.0

C18H30N3PS (±0.3 kcal/mol):

CP(C)[C@H](N[C@@]1(C[C@@H]2CCCS2)CC[C@H]1CN)c1ccccn1: 4.4
CP(C)[C@H](N[C@]1(C[C@H]2CCCS2)CC[C@H]1CN)c1ccccn1: 4.0
CP(C)[C@H](N[C@]1(C[C@@H]2CCCS2)CC[C@@H]1CN)c1ccccn1: 2.9
CP(C)[C@H](N[C@@]1(C[C@H]2CCCS2)CC[C@H]1CN)c1ccccn1: 0.0

C12H12N4O4S (±0.9 kcal/mol):

C#COC(=O)c1nnnc(S)c1C(=O)CN(C)CC(C)=O: 137.3
NNc1ccc(NS(=O)(=O)c2ccccc2)c([N+](=O)[O-])c1: 107.2
Cc1ncnnc1S(=O)(=O)c1ccncc1OCCC=O: 83.8
COC(=O)c1ccccc1/N=N/c1c[nH]c(S(C)(=O)=O)n1: 58.6
CCc1ncncc1C(=O)Oc1nnccc1S(C)(=O)=O: 55.5
O=C(Nc1ccccc1)Nc1nsc(C(=O)OCCO)n1: 0.0